**Bond lengths and angles of C=C/C=C(/C(=O)C(F)(F)F)C(F)F, calculated (gas phase, atoms numbered as in the SMILES, hydrogens last)**

{"bond": "C1=C2", "length_angstrom": 1.341}
{"bond": "C2-C3", "length_angstrom": 1.445}
{"bond": "C3=C4", "length_angstrom": 1.351}
{"bond": "C4-C5", "length_angstrom": 1.482}
{"bond": "C5=O6", "length_angstrom": 1.206}
{"bond": "C5-C7", "length_angstrom": 1.546}
{"bond": "C7-F8", "length_angstrom": 1.315}
{"bond": "C7-F9", "length_angstrom": 1.340}
{"bond": "C7-F10", "length_angstrom": 1.339}
{"bond": "C4-C11", "length_angstrom": 1.504}
{"bond": "C11-F12", "length_angstrom": 1.362}
{"bond": "C11-F13", "length_angstrom": 1.362}

{"angle": "C1-C2-C3", "value_degrees": 120.2}
{"angle": "C2-C3-C4", "value_degrees": 127.1}
{"angle": "C3-C4-C5", "value_degrees": 116.3}
{"angle": "C3-C4-C11", "value_degrees": 121.5}
{"angle": "C5-C4-C11", "value_degrees": 122.2}
{"angle": "C4-C5-O6", "value_degrees": 124.0}
{"angle": "C4-C5-C7", "value_degrees": 118.4}
{"angle": "O6-C5-C7", "value_degrees": 117.6}
{"angle": "C5-C7-F8", "value_degrees": 111.6}
{"angle": "C5-C7-F9", "value_degrees": 110.3}
{"angle": "C5-C7-F10", "value_degrees": 110.4}
{"angle": "F8-C7-F9", "value_degrees": 108.4}
{"angle": "F8-C7-F10", "value_degrees": 108.4}
{"angle": "F9-C7-F10", "value_degrees": 107.6}